Computed forces (±9 meV/Å), one bond to hydrogen stretched or pressed. Atoms in the order of the SMILES, hydrogens last

molecule	bond	relaxed length (Å)	length (Å)	force on H, away from its neighbour (meV/Å)	energy above the relaxed shape (meV)
CC(C)/C=C/C=C/c1ccc(N)cc1	C4–H22	1.088	1.415	-4517	998